# Enthalpies of isomers of C6H10O5, computed (isolated molecules, 298.15 K, ±0.2 kcal/mol)

isomer: enthalpy above the lowest of these (kcal/mol)
- CO[C@](O)(CC(=O)O)[C@H]1CO1: 1.1
- CO[C@](O)(CC(=O)O)[C@@H]1CO1: 0.0